# Electron affinities of radicals (computed, gas phase, 298.15 K, machine-learned potential, ±2 kJ/mol)

| radical | anion | electron affinity (kJ/mol) |
| --- | --- | --- |
| [C]#CC1C=CC(N(C)C)C=C1 | [C-]#CC1C=CC(N(C)C)C=C1 | 300 |
| [C]#CC1C=CC(C#C)C=C1 | [C-]#CC1C=CC(C#C)C=C1 | 303 |
| [C]#CC1C=CC(CF)C=C1 | [C-]#CC1C=CC(CF)C=C1 | 304 |